## Electron affinities of radicals, calculated (isolated molecules, 298.15 K, ±3 kJ/mol)

radical: anion, electron affinity (kJ/mol)
- FC(F)Sc1nncc2c1CCC[N]2: FC(F)Sc1nncc2c1CCC[N-]2, 268.1
- FC(F)c1cc(C=CC2=NN=N[N]2)ccn1: FC(F)c1cc(C=Cc2nnn[n-]2)ccn1, 396.6